# Bond dissociation enthalpies (computed, isolated molecules, 298.15 K, machine-learned potential, ±0.5 kcal/mol)

## CC(C)C1CC(=O)N(S(C)(=O)=O)C1

bond: radicals formed; bond dissociation enthalpy (kcal/mol)
- C-C: methyl radical ([CH3]) + C[CH]C1CC(=O)N(S(C)(=O)=O)C1; 89.1
- C-C: isopropyl radical (C[CH]C) + CS(=O)(=O)N1C[CH]CC1=O; 87.3
- N-S: CC(C)C1C[N]C(=O)C1 + C[S](=O)=O; 77.8
- C-S: CC(C)C1CC(=O)N([S](=O)=O)C1 + methyl radical ([CH3]); 77.8
- C-H: [CH2]C(C)C1CC(=O)N(S(C)(=O)=O)C1 + hydrogen atom ([H]); 102.3
- C-H: C[C](C)C1CC(=O)N(S(C)(=O)=O)C1 + hydrogen atom ([H]); 97.8
- C-H: CC(C)[C]1CC(=O)N(S(C)(=O)=O)C1 + hydrogen atom ([H]); 97.5
- C-H: CC(C)C1[CH]C(=O)N(S(C)(=O)=O)C1 + hydrogen atom ([H]); 95.2
- C-H: [CH2]S(=O)(=O)N1CC(C(C)C)CC1=O + hydrogen atom ([H]); 104.7
- C-H: CC(C)C1[CH]N(S(C)(=O)=O)C(=O)C1 + hydrogen atom ([H]); 96.0

## CC(C)C1CC(=O)N(S)C1

- C-C: methyl radical ([CH3]) + C[CH]C1CC(=O)N(S)C1; 87.7
- C-C: isopropyl radical (C[CH]C) + O=C1C[CH]CN1S; 85.7
- N-S: CC(C)C1C[N]C(=O)C1 + sulfanyl radical ([SH]); 70.0
- C-H: [CH2]C(C)C1CC(=O)N(S)C1 + hydrogen atom ([H]); 102.1
- C-H: C[C](C)C1CC(=O)N(S)C1 + hydrogen atom ([H]); 96.6
- C-H: CC(C)[C]1CC(=O)N(S)C1 + hydrogen atom ([H]); 97.4
- C-H: CC(C)C1[CH]C(=O)N(S)C1 + hydrogen atom ([H]); 94.9
- S-H: CC(C)C1CC(=O)N([S])C1 + hydrogen atom ([H]); 73.5
- C-H: CC(C)C1[CH]N(S)C(=O)C1 + hydrogen atom ([H]); 93.5

## CC(C)C1CC(=O)N([N+](=O)[O-])C1

- C-C: methyl radical ([CH3]) + C[CH]C1CC(=O)N([N+](=O)[O-])C1; 89.4
- C-C: isopropyl radical (C[CH]C) + O=C1C[CH]CN1[N+](=O)[O-]; 87.6
- C-H: [CH2]C(C)C1CC(=O)N([N+](=O)[O-])C1 + hydrogen atom ([H]); 102.2
- C-H: C[C](C)C1CC(=O)N([N+](=O)[O-])C1 + hydrogen atom ([H]); 97.9
- C-H: CC(C)[C]1CC(=O)N([N+](=O)[O-])C1 + hydrogen atom ([H]); 97.9
- C-H: CC(C)C1[CH]C(=O)N([N+](=O)[O-])C1 + hydrogen atom ([H]); 94.9
- C-H: CC(C)C1[CH]N([N+](=O)[O-])C(=O)C1 + hydrogen atom ([H]); 95.7
- N-N: CC(C)C1C[N]C(=O)C1 + O=[N+][O-]; 47.0

## CC(C)C1CNC(=O)C1

- C-C: methyl radical ([CH3]) + C[CH]C1CNC(=O)C1; 88.8
- C-C: isopropyl radical (C[CH]C) + O=C1C[CH]CN1; 86.4
- C-H: [CH2]C(C)C1CNC(=O)C1 + hydrogen atom ([H]); 102.1
- C-H: C[C](C)C1CNC(=O)C1 + hydrogen atom ([H]); 97.8
- C-H: CC(C)[C]1CNC(=O)C1 + hydrogen atom ([H]); 97.2
- C-H: CC(C)C1[CH]NC(=O)C1 + hydrogen atom ([H]); 93.6
- N-H: CC(C)C1C[N]C(=O)C1 + hydrogen atom ([H]); 108.1
- C-H: CC(C)C1[CH]C(=O)NC1 + hydrogen atom ([H]); 96.0

## CC(C)N1CC(Br)CC1=O

- C-C: methyl radical ([CH3]) + C[CH]N1CC(Br)CC1=O; 83.5
- C-N: isopropyl radical (C[CH]C) + O=C1CC(Br)C[N]1; 95.1
- C-Br: CC(C)N1C[CH]CC1=O + bromine atom ([Br]); 68.5
- C-H: [CH2]C(C)N1CC(Br)CC1=O + hydrogen atom ([H]); 102.2
- C-H: C[C](C)N1CC(Br)CC1=O + hydrogen atom ([H]); 95.1
- C-H: CC(C)N1[CH]C(Br)CC1=O + hydrogen atom ([H]); 87.4
- C-H: CC(C)N1C[C](Br)CC1=O + hydrogen atom ([H]); 97.1
- C-H: CC(C)N1CC(Br)[CH]C1=O + hydrogen atom ([H]); 94.1

## CC(C)N1CC(C#N)CC1=O

- C-C: methyl radical ([CH3]) + C[CH]N1CC(C#N)CC1=O; 83.6
- C-N: isopropyl radical (C[CH]C) + N#CC1C[N]C(=O)C1; 95.2
- C-C: CC(C)N1C[CH]CC1=O + [C]#N; 116.9
- C-H: [CH2]C(C)N1CC(C#N)CC1=O + hydrogen atom ([H]); 102.0
- C-H: C[C](C)N1CC(C#N)CC1=O + hydrogen atom ([H]); 95.2
- C-H: CC(C)N1[CH]C(C#N)CC1=O + hydrogen atom ([H]); 92.9
- C-H: CC(C)N1C[C](C#N)CC1=O + hydrogen atom ([H]); 89.7
- C-H: CC(C)N1CC(C#N)[CH]C1=O + hydrogen atom ([H]); 97.3

## CC(C)N1CC(C(=O)O)CC1=O

- C-C: methyl radical ([CH3]) + C[CH]N1CC(C(=O)O)CC1=O; 83.2
- C-N: isopropyl radical (C[CH]C) + O=C1CC(C(=O)O)C[N]1; 94.4
- C-C: CC(C)N1C[CH]CC1=O + O=[C]O; 89.7
- C-O: CC(C)N1CC([C]=O)CC1=O + hydroxyl radical ([OH]); 109.5
- C-H: [CH2]C(C)N1CC(C(=O)O)CC1=O + hydrogen atom ([H]); 101.8
- C-H: C[C](C)N1CC(C(=O)O)CC1=O + hydrogen atom ([H]); 94.9
- C-H: CC(C)N1[CH]C(C(=O)O)CC1=O + hydrogen atom ([H]); 91.7
- C-H: CC(C)N1C[C](C(=O)O)CC1=O + hydrogen atom ([H]); 90.2
- O-H: CC(C)N1CC(C([O])=O)CC1=O + hydrogen atom ([H]); 109.5
- C-H: CC(C)N1CC(C(=O)O)[CH]C1=O + hydrogen atom ([H]); 95.8

## CC(C)N1CC(C(C)(C)C)CC1=O

- C-C: methyl radical ([CH3]) + C[CH]N1CC(C(C)(C)C)CC1=O; 82.9
- C-N: isopropyl radical (C[CH]C) + CC(C)(C)C1C[N]C(=O)C1; 94.2
- C-C: CC(C)N1C[CH]CC1=O + tert-butyl radical (C[C](C)C); 84.0
- C-C: C[C](C)C1CC(=O)N(C(C)C)C1 + methyl radical ([CH3]); 86.7
- C-H: [CH2]C(C)N1CC(C(C)(C)C)CC1=O + hydrogen atom ([H]); 101.9
- C-H: C[C](C)N1CC(C(C)(C)C)CC1=O + hydrogen atom ([H]); 94.8
- C-H: CC(C)N1[CH]C(C(C)(C)C)CC1=O + hydrogen atom ([H]); 91.2
- C-H: CC(C)N1C[C](C(C)(C)C)CC1=O + hydrogen atom ([H]); 95.8
- C-H: [CH2]C(C)(C)C1CC(=O)N(C(C)C)C1 + hydrogen atom ([H]); 101.5
- C-H: CC(C)N1CC(C(C)(C)C)[CH]C1=O + hydrogen atom ([H]); 94.5